**Enthalpies of homolysis (calculated, gas phase, 298.15 K, ±0.018 eV)**

**OC=CC(F)F**

bond: radicals formed, enthalpy of homolysis (eV)
O-H: [O]C=CC(F)F + hydrogen atom ([H]), 3.800
C-H: OC=C[C](F)F + hydrogen atom ([H]), 3.990
C-F: OC=C[CH]F + fluorine atom ([F]), 4.532
C-C: [CH]=CO + F[CH]F, 4.641
C-H: O[C]=CC(F)F + hydrogen atom ([H]), 4.765
C-O: hydroxyl radical ([OH]) + [CH]=CC(F)F, 4.810
C-H: OC=[C]C(F)F + hydrogen atom ([H]), 4.962

**OC=CC1CC1**

O-H: [O]C=CC1CC1 + hydrogen atom ([H]), 3.462
C-H: OC=C[C]1CC1 + hydrogen atom ([H]), 4.053
C-H: OC=CC1[CH]C1 + hydrogen atom ([H]), 4.729
C-H: OC=[C]C1CC1 + hydrogen atom ([H]), 4.739
C-O: hydroxyl radical ([OH]) + [CH]=CC1CC1, 4.749
C-H: O[C]=CC1CC1 + hydrogen atom ([H]), 4.801
C-C: [CH]=CO + [CH]1CC1, 4.859